# Computed tautomeric equilibria (isolated molecules, 298.15 K, ±0.5 kcal/mol)

tautomer A: tautomer B | ΔH (A to B) (kcal/mol) | ΔG (A to B) (kcal/mol)
- C=C(O)C1CCC(CN)CC1: CC(=O)C1CCC(CN)CC1 | -11.4 | -12.0
- CC(O)=C1CCC(CN)CC1: CC(=O)C1CCC(CN)CC1 | -12.8 | -13.0
- CC(O)=C1CCC(F)CC1: CC(=O)C1CCC(F)CC1 | -11.2 | -11.3
- C=C(O)C1CCC(F)CC1: CC(=O)C1CCC(F)CC1 | -11.2 | -12.0
- CC(O)=C1CCC(S(C)=O)CC1: CC(=O)C1CCC(S(C)=O)CC1 | -11.3 | -11.4
- C=C(O)C1CCC(S(C)=O)CC1: CC(=O)C1CCC(S(C)=O)CC1 | -11.2 | -11.9
- CC(O)=C1CCC(c2ccccc2)CC1: CC(=O)C1CCC(c2ccccc2)CC1 | -11.3 | -11.5
- C=C(O)C1CCC(c2ccccc2)CC1: CC(=O)C1CCC(c2ccccc2)CC1 | -12.8 | -13.9